**Geometry and vibrations (calculated, isolated molecules, Å, at the energy minimum)**

C=Cc1nc(C(=O)OC)cc2cccc(CCO)c12, C15H15NO3:

Frequencies (harmonic, cm-1): 19, 35, 51, 77, 90, 105, 122, 150, 164, 186, 198, 244, 261, 270, 276, 322, 330, 332, 359, 386, 457, 479, 516, 520, 540, 567, 590, 628, 649, 721, 725, 786, 801, 809, 821, 828, 844, 914, 926, 938, 959, 988, 997, 1015, 1032, 1037, 1038, 1080, 1082, 1086, 1125, 1164, 1181, 1185, 1209, 1221, 1240, 1245, 1272, 1296, 1310, 1332, 1343, 1355, 1390, 1398, 1425, 1452, 1454, 1473, 1486, 1496, 1507, 1522, 1528, 1542, 1607, 1636, 1655, 1670, 1770, 3005, 3040, 3064, 3073, 3140, 3145, 3157, 3171, 3180, 3186, 3205, 3209, 3232, 3258, 3855
Zero-point energy: 7.424 eV
Entropy at 298.15 K (vibrations below 60 cm^-1 counted as 60): 563.1 J/(mol K)
Rotational constants (GHz): 0.645, 0.231, 0.174

34
C15H15NO3
C -0.263 0.115 -0.595
H -5.303 -2.878 -0.127
O 2.500 3.912 -1.335
C 1.253 -0.974 2.662
H -1.108 -0.200 -3.136
H 1.002 3.197 -0.082
H 2.161 1.412 -1.519
H 3.574 1.634 -0.518
C 2.485 1.687 -0.520
C -0.766 -1.638 1.468
C -0.667 0.766 -2.938
H 2.565 3.453 0.694
C 2.418 -0.264 2.716
C 2.763 0.576 1.643
H 0.970 -1.653 3.455
H -0.630 1.492 -3.737
H 0.239 2.040 -1.563
H 3.085 -0.358 3.562
N -1.328 -0.663 -0.638
C -0.185 1.064 -1.729
H -1.023 -2.326 2.261
H -4.340 -4.119 -0.944
O -3.464 -2.239 -0.849
H 2.314 4.832 -1.141
C -1.562 -1.538 0.362
C -4.624 -3.070 -0.954
C 1.957 0.748 0.536
C 2.084 3.123 -0.232
H -5.084 -2.805 -1.899
C 0.709 0.045 0.474
C 0.398 -0.847 1.542
H 3.709 1.102 1.673
O -3.070 -3.209 1.135
C -2.768 -2.417 0.273

C=Cc1nc([C@@H](C)NO)nnc1[C@@H](OCBr)[C@@](C)(CCl)COC, C14H22BrClN4O3:

Frequencies (harmonic, cm-1): 13, 23, 26, 32, 39, 63, 75, 86, 98, 103, 108, 123, 151, 156, 162, 174, 184, 213, 220, 242, 250, 260, 271, 278, 298, 310, 327, 333, 352, 354, 384, 401, 429, 443, 467, 510, 521, 530, 583, 604, 612, 615, 698, 747, 749, 772, 829, 844, 866, 881, 911, 926, 943, 948, 967, 976, 982, 1003, 1004, 1027, 1028, 1034, 1050, 1075, 1114, 1129, 1136, 1150, 1163, 1175, 1182, 1191, 1199, 1230, 1240, 1255, 1262, 1284, 1308, 1314, 1324, 1334, 1334, 1341, 1361, 1377, 1393, 1399, 1410, 1420, 1432, 1442, 1461, 1475, 1482, 1487, 1498, 1500, 1506, 1507, 1508, 1509, 1510, 1524, 1558, 1565, 1674, 2970, 3000, 3038, 3041, 3047, 3065, 3080, 3091, 3099, 3109, 3120, 3121, 3141, 3146, 3149, 3161, 3163, 3199, 3205, 3262, 3477, 3840
Zero-point energy: 9.910 eV
Entropy at 298.15 K (vibrations below 60 cm^-1 counted as 60): 719.0 J/(mol K)
Rotational constants (GHz): 0.277, 0.128, 0.108

45
C14H22BrClN4O3
H -0.287 -3.492 -3.238
H 0.556 -2.079 -3.914
C -2.524 0.651 -0.061
C -0.222 -1.807 -1.902
H -1.320 -1.977 -0.035
C 0.979 1.899 3.008
C 0.691 3.391 3.134
C 0.568 1.393 1.654
N 0.281 1.068 3.993
C 1.141 -2.214 -1.332
Cl -1.760 -1.954 -4.204
H -4.514 0.746 0.607
Br -1.126 2.169 -3.984
N 1.196 0.694 -0.417
H 2.045 1.712 3.121
C 0.594 1.492 -3.279
H -1.349 -0.035 -2.347
H -2.805 0.417 -1.077
C 2.412 -2.196 0.622
H 1.919 -1.559 -1.738
C -0.282 -2.407 -3.308
H 0.946 3.731 4.134
O 1.112 -2.129 0.074
N -0.737 1.249 1.427
H 1.278 3.953 2.409
H -0.367 3.584 2.951
C -0.078 0.422 -0.680
H 1.371 -3.246 -1.633
C -1.090 0.768 0.238
H 0.790 2.110 -2.409
C -1.350 -2.374 -1.046
H -3.208 1.057 1.889
O 0.571 0.148 -3.007
C -3.469 0.829 0.866
H 2.306 -2.149 1.702
H -1.244 -3.457 -0.974
C -0.342 -0.270 -2.000
N 1.540 1.188 0.764
H 1.312 1.659 -4.070
H 2.905 -3.133 0.347
H 0.969 0.812 5.733
H -2.318 -2.152 -1.492
H 3.019 -1.354 0.281
O 0.602 1.583 5.296
H -0.713 1.258 3.895

C=Cc1nc([C@@H](NC(=O)OC)[C@@H](C(=O)c2nnns2)C(C)C)ns1, C13H16N6O3S2:

Frequencies (harmonic, cm-1): 25, 27, 35, 43, 47, 58, 71, 80, 93, 102, 112, 127, 150, 162, 169, 186, 200, 207, 226, 239, 254, 269, 296, 306, 318, 340, 370, 403, 404, 425, 481, 487, 502, 517, 549, 606, 623, 645, 648, 672, 705, 730, 753, 754, 766, 775, 797, 819, 863, 881, 923, 932, 937, 967, 976, 981, 996, 1003, 1025, 1042, 1052, 1094, 1102, 1144, 1149, 1174, 1190, 1200, 1212, 1229, 1250, 1255, 1271, 1280, 1311, 1325, 1331, 1353, 1360, 1392, 1406, 1417, 1426, 1439, 1461, 1467, 1482, 1496, 1497, 1505, 1511, 1515, 1524, 1533, 1556, 1668, 1751, 1772, 3031, 3033, 3051, 3053, 3067, 3067, 3101, 3108, 3127, 3130, 3150, 3161, 3180, 3186, 3263, 3622
Zero-point energy: 8.154 eV
Entropy at 298.15 K (vibrations below 60 cm^-1 counted as 60): 697.7 J/(mol K)
Rotational constants (GHz): 0.263, 0.154, 0.129

40
C13H16N6O3S2
S -0.118 1.957 4.033
O -1.722 -0.122 2.511
H -4.006 3.318 0.941
H 5.641 -1.836 -1.946
H 0.893 -0.880 0.893
O -3.040 2.516 -0.711
H -1.688 0.847 -1.665
C -0.782 -2.888 1.423
C 4.662 -1.426 -1.750
H 4.376 -1.234 -0.726
H -2.058 -1.469 0.453
C -0.082 0.564 -0.320
C -0.145 -0.574 0.735
C 2.498 -0.595 -2.523
C 0.328 0.957 2.744
S 1.424 -0.161 -3.789
C 0.730 0.179 -1.524
C -1.016 -1.787 0.389
N -1.385 1.033 -0.723
H -4.562 3.830 -0.677
C -1.935 2.093 -0.080
N 1.605 1.055 2.465
C -0.766 -2.355 -1.005
H -1.442 -3.732 1.232
O -1.494 2.582 0.939
H -1.072 -1.676 -1.798
C -0.627 0.057 2.030
N 1.459 2.487 4.167
H 0.248 -3.248 1.364
H 4.106 -1.336 -3.782
C 3.824 -1.154 -2.753
N 0.268 0.360 -2.743
H -1.340 -3.274 -1.124
N 1.970 -0.350 -1.346
H -0.969 -2.543 2.438
H -3.039 4.467 -0.000
H 0.288 -2.601 -1.150
N 2.219 1.934 3.294
H 0.449 1.397 0.148
C -3.699 3.607 -0.061

C=Cc1nc([C@@H](NC(=O)OC)[C@H](C(=O)c2nnns2)C(C)C)ns1, C13H16N6O3S2:

Frequencies (harmonic, cm-1): 10, 18, 23, 35, 54, 65, 68, 72, 83, 93, 115, 121, 127, 155, 165, 169, 193, 206, 230, 235, 253, 256, 278, 300, 317, 350, 385, 394, 402, 417, 481, 519, 525, 553, 585, 597, 604, 653, 659, 664, 710, 727, 731, 752, 761, 767, 797, 819, 869, 886, 914, 934, 945, 970, 973, 982, 996, 1002, 1026, 1040, 1076, 1091, 1100, 1142, 1156, 1168, 1189, 1200, 1219, 1232, 1252, 1258, 1283, 1293, 1317, 1329, 1337, 1348, 1366, 1387, 1408, 1412, 1427, 1436, 1468, 1471, 1478, 1491, 1497, 1502, 1511, 1512, 1520, 1531, 1566, 1670, 1731, 1784, 3028, 3031, 3051, 3065, 3074, 3099, 3104, 3107, 3116, 3125, 3146, 3162, 3176, 3185, 3263, 3560
Zero-point energy: 8.151 eV
Entropy at 298.15 K (vibrations below 60 cm^-1 counted as 60): 702.4 J/(mol K)
Rotational constants (GHz): 0.216, 0.185, 0.150

40
C13H16N6O3S2
C -0.013 2.443 -1.270
H -0.952 -0.862 -1.614
C 3.019 -1.594 -1.156
N 2.221 0.394 0.009
H -2.578 -1.040 1.053
O 0.170 0.821 -2.906
H -0.408 -1.454 0.549
N -0.245 0.389 1.426
C 0.112 -0.102 2.641
C -0.072 -0.455 0.275
O 0.390 -1.258 2.869
S 0.726 3.636 -2.222
C 3.809 -2.595 -1.861
C 1.367 -0.595 -0.156
C -2.363 0.386 -0.579
N -0.349 2.904 -0.092
C -0.919 -0.002 -0.940
H -0.297 -0.333 5.215
H 1.413 0.013 4.911
C -3.129 0.801 -1.831
H -4.096 -0.521 0.327
C 0.408 0.426 4.886
S 3.646 -0.075 -0.664
H 0.341 1.307 5.514
H -2.332 1.230 0.111
C -0.224 1.052 -1.782
H -3.062 -1.663 -0.532
H 3.914 -4.512 -2.722
H 2.289 -4.043 -1.953
H -0.258 1.391 1.305
N 1.759 -1.723 -0.806
H -4.164 1.032 -1.580
O 0.084 0.872 3.569
H -3.131 -0.003 -2.569
N 0.555 4.734 -0.979
C -3.060 -0.780 0.111
C 3.309 -3.786 -2.199
N -0.011 4.210 0.045
H -2.701 1.686 -2.304
H 4.830 -2.331 -2.100

C=Cc1nc([C@@H](O)c2ccc3nncc(SC)c3c2)c(NN)[nH]1, C15H16N6OS:

Frequencies (harmonic, cm-1): 13, 21, 31, 59, 63, 70, 101, 112, 132, 143, 157, 179, 199, 209, 222, 256, 259, 268, 298, 310, 328, 341, 385, 412, 421, 428, 484, 499, 530, 551, 558, 561, 579, 591, 612, 631, 665, 692, 718, 726, 746, 770, 779, 784, 808, 848, 866, 869, 900, 905, 922, 948, 977, 994, 997, 1000, 1015, 1017, 1023, 1047, 1062, 1093, 1110, 1162, 1178, 1188, 1201, 1230, 1246, 1259, 1271, 1278, 1304, 1312, 1320, 1358, 1361, 1384, 1419, 1431, 1436, 1453, 1476, 1479, 1488, 1498, 1510, 1520, 1552, 1566, 1600, 1640, 1670, 1684, 1691, 3007, 3051, 3145, 3151, 3154, 3179, 3198, 3207, 3208, 3225, 3247, 3455, 3530, 3586, 3660, 3831
Zero-point energy: 8.263 eV
Entropy at 298.15 K (vibrations below 60 cm^-1 counted as 60): 637.3 J/(mol K)
Rotational constants (GHz): 0.520, 0.121, 0.113

39
C15H16N6OS
C -0.091 1.728 -0.274
H -4.258 4.432 1.149
N 0.554 -3.399 -0.897
N -0.721 -2.569 1.428
C 1.158 -1.363 -1.422
C 1.321 0.112 -1.586
H 0.945 -6.107 -1.357
H -0.116 -2.188 2.149
N 1.894 -2.228 -2.206
H 2.574 -0.080 0.776
C 0.327 2.096 2.107
H 2.381 0.289 -1.801
C -1.691 3.795 2.369
H 0.654 0.031 -3.395
H -0.666 -0.745 0.484
H 2.193 -6.757 -2.544
S -2.471 3.681 -0.291
O 0.533 0.628 -2.653
H -3.104 5.746 0.780
C -3.627 4.879 0.385
C 1.427 1.204 2.029
C -0.428 2.367 0.947
H 2.855 -4.487 -3.150
C 0.312 -2.087 -0.611
C 1.523 -3.443 -1.863
H -4.245 5.187 -0.455
H -1.668 -2.573 1.780
C 1.738 0.604 0.842
N 0.065 2.647 3.327
H -0.664 1.916 -1.170
C -1.500 3.282 1.102
C 2.082 -4.659 -2.415
H 0.143 -4.162 -0.389
N -0.703 -1.733 0.272
N -0.928 3.477 3.445
H 1.998 1.028 2.930
H -2.479 4.497 2.591
C 1.719 -5.904 -2.085
C 0.966 0.856 -0.325